Bond dissociation enthalpy by substituent, calculated (gas phase, 298.15 K, machine-learned potential, ±0.6 kcal/mol)

substituent: molecule, product, bond dissociation enthalpy (kcal/mol)
fluoro: NCCNC(=O)C(N)F, NCC[N]C(=O)C(N)F + [H], 107.5
H: NCCNC(=O)CN, NCC[N]C(=O)CN + [H], 107.7
amino: NCCNC(=O)C(N)N, NCC[N]C(=O)C(N)N + [H], 108.1
ethynyl: C#CC(N)C(=O)NCCN, C#CC(N)C(=O)[N]CCN + [H], 108.1
methylthio: CSC(N)C(=O)NCCN, CSC(N)C(=O)[N]CCN + [H], 108.5
ethyl: CCC(N)C(=O)NCCN, CCC(N)C(=O)[N]CCN + [H], 108.7
cyano: N#CC(N)C(=O)NCCN, N#CC(N)C(=O)[N]CCN + [H], 108.7
cyclopropyl: NCCNC(=O)C(N)C1CC1, NCC[N]C(=O)C(N)C1CC1 + [H], 108.8
benzyl: NCCNC(=O)C(N)Cc1ccccc1, NCC[N]C(=O)C(N)Cc1ccccc1 + [H], 108.9
tert-butyl: CC(C)(C)C(N)C(=O)NCCN, CC(C)(C)C(N)C(=O)[N]CCN + [H], 108.9
hydroxymethyl: NCCNC(=O)C(N)CO, NCC[N]C(=O)C(N)CO + [H], 108.9
nitro: NCCNC(=O)C(N)[N+](=O)[O-], NCC[N]C(=O)C(N)[N+](=O)[O-] + [H], 109.1
dimethylamino: CN(C)C(N)C(=O)NCCN, CN(C)C(N)C(=O)[N]CCN + [H], 109.2
methoxy: COC(N)C(=O)NCCN, COC(N)C(=O)[N]CCN + [H], 109.2
bromo: NCCNC(=O)C(N)Br, NCC[N]C(=O)C(N)Br + [H], 109.3
mercapto: NCCNC(=O)C(N)S, NCC[N]C(=O)C(N)S + [H], 109.3
phenyl: NCCNC(=O)C(N)c1ccccc1, NCC[N]C(=O)C(N)c1ccccc1 + [H], 109.4
formyl: NCCNC(=O)C(N)C=O, NCC[N]C(=O)C(N)C=O + [H], 109.5
vinyl: C=CC(N)C(=O)NCCN, C=CC(N)C(=O)[N]CCN + [H], 109.6
methyl: CC(N)C(=O)NCCN, CC(N)C(=O)[N]CCN + [H], 109.6
isopropyl: CC(C)C(N)C(=O)NCCN, CC(C)C(N)C(=O)[N]CCN + [H], 109.8
trifluoromethyl: NCCNC(=O)C(N)C(F)(F)F, NCC[N]C(=O)C(N)C(F)(F)F + [H], 109.9
4-chlorophenyl: NCCNC(=O)C(N)c1ccc(Cl)cc1, NCC[N]C(=O)C(N)c1ccc(Cl)cc1 + [H], 110.1
acetoxy: CC(=O)OC(N)C(=O)NCCN, CC(=O)OC(N)C(=O)[N]CCN + [H], 110.4
methylsulfonyl: CS(=O)(=O)C(N)C(=O)NCCN, CS(=O)(=O)C(N)C(=O)[N]CCN + [H], 110.7
methoxycarbonyl: COC(=O)C(N)C(=O)NCCN, COC(=O)C(N)C(=O)[N]CCN + [H], 110.8
2-oxopropyl: CC(=O)CC(N)C(=O)NCCN, CC(=O)CC(N)C(=O)[N]CCN + [H], 110.9
aminomethyl: NCCNC(=O)C(N)CN, NCC[N]C(=O)C(N)CN + [H], 110.9
carbamoyl: NCCNC(=O)C(N)C(N)=O, NCC[N]C(=O)C(N)C(N)=O + [H], 111.1
chloro: NCCNC(=O)C(N)Cl, NCC[N]C(=O)C(N)Cl + [H], 111.1
acetyl: CC(=O)C(N)C(=O)NCCN, CC(=O)C(N)C(=O)[N]CCN + [H], 111.9
acetamido: CC(=O)NC(N)C(=O)NCCN, CC(=O)NC(N)C(=O)[N]CCN + [H], 112.1
hydroxy: NCCNC(=O)C(N)O, NCC[N]C(=O)C(N)O + [H], 112.3
carboxy: NCCNC(=O)C(N)C(=O)O, NCC[N]C(=O)C(N)C(=O)O + [H], 113.7

aminomethyl: NCN1CCC(Cc2ccccc2)CC1=O, NCN1[CH]CC(Cc2ccccc2)CC1=O + [H], 90.0
tert-butyl: CC(C)(C)N1CCC(Cc2ccccc2)CC1=O, CC(C)(C)N1[CH]CC(Cc2ccccc2)CC1=O + [H], 90.2
ethyl: CCN1CCC(Cc2ccccc2)CC1=O, CCN1[CH]CC(Cc2ccccc2)CC1=O + [H], 90.4
isopropyl: CC(C)N1CCC(Cc2ccccc2)CC1=O, CC(C)N1[CH]CC(Cc2ccccc2)CC1=O + [H], 90.5
methyl: CN1CCC(Cc2ccccc2)CC1=O, CN1[CH]CC(Cc2ccccc2)CC1=O + [H], 90.9
H: O=C1CC(Cc2ccccc2)CCN1, O=C1CC(Cc2ccccc2)C[CH]N1 + [H], 91.0
dimethylamino: CN(C)N1CCC(Cc2ccccc2)CC1=O, CN(C)N1[CH]CC(Cc2ccccc2)CC1=O + [H], 91.2
cyclopropyl: O=C1CC(Cc2ccccc2)CCN1C1CC1, O=C1CC(Cc2ccccc2)C[CH]N1C1CC1 + [H], 91.5
amino: NN1CCC(Cc2ccccc2)CC1=O, NN1[CH]CC(Cc2ccccc2)CC1=O + [H], 91.6
hydroxymethyl: O=C1CC(Cc2ccccc2)CCN1CO, O=C1CC(Cc2ccccc2)C[CH]N1CO + [H], 91.6
hydroxy: O=C1CC(Cc2ccccc2)CCN1O, O=C1CC(Cc2ccccc2)C[CH]N1O + [H], 91.6
mercapto: O=C1CC(Cc2ccccc2)CCN1S, O=C1CC(Cc2ccccc2)C[CH]N1S + [H], 92.0
methylthio: CSN1CCC(Cc2ccccc2)CC1=O, CSN1[CH]CC(Cc2ccccc2)CC1=O + [H], 92.2
methoxy: CON1CCC(Cc2ccccc2)CC1=O, CON1[CH]CC(Cc2ccccc2)CC1=O + [H], 92.4
bromo: O=C1CC(Cc2ccccc2)CCN1Br, O=C1CC(Cc2ccccc2)C[CH]N1Br + [H], 92.9
vinyl: C=CN1CCC(Cc2ccccc2)CC1=O, C=CN1[CH]CC(Cc2ccccc2)CC1=O + [H], 93.0
acetoxy: CC(=O)ON1CCC(Cc2ccccc2)CC1=O, CC(=O)ON1[CH]CC(Cc2ccccc2)CC1=O + [H], 93.1
chloro: O=C1CC(Cc2ccccc2)CCN1Cl, O=C1CC(Cc2ccccc2)C[CH]N1Cl + [H], 93.2
acetamido: CC(=O)NN1CCC(Cc2ccccc2)CC1=O, CC(=O)NN1[CH]CC(Cc2ccccc2)CC1=O + [H], 93.4
ethynyl: C#CN1CCC(Cc2ccccc2)CC1=O, C#CN1[CH]CC(Cc2ccccc2)CC1=O + [H], 93.4
formyl: O=CN1CCC(Cc2ccccc2)CC1=O, O=CN1[CH]CC(Cc2ccccc2)CC1=O + [H], 93.6
trifluoromethyl: O=C1CC(Cc2ccccc2)CCN1C(F)(F)F, O=C1CC(Cc2ccccc2)C[CH]N1C(F)(F)F + [H], 93.8
carbamoyl: NC(=O)N1CCC(Cc2ccccc2)CC1=O, NC(=O)N1[CH]CC(Cc2ccccc2)CC1=O + [H], 94.0
methylsulfonyl: CS(=O)(=O)N1CCC(Cc2ccccc2)CC1=O, CS(=O)(=O)N1[CH]CC(Cc2ccccc2)CC1=O + [H], 94.0
acetyl: CC(=O)N1CCC(Cc2ccccc2)CC1=O, CC(=O)N1[CH]CC(Cc2ccccc2)CC1=O + [H], 94.1
carboxy: O=C(O)N1CCC(Cc2ccccc2)CC1=O, O=C(O)N1[CH]CC(Cc2ccccc2)CC1=O + [H], 94.5
cyano: N#CN1CCC(Cc2ccccc2)CC1=O, N#CN1[CH]CC(Cc2ccccc2)CC1=O + [H], 94.5
methoxycarbonyl: COC(=O)N1CCC(Cc2ccccc2)CC1=O, COC(=O)N1[CH]CC(Cc2ccccc2)CC1=O + [H], 94.7
fluoro: O=C1CC(Cc2ccccc2)CCN1F, O=C1CC(Cc2ccccc2)C[CH]N1F + [H], 95.0
nitro: O=C1CC(Cc2ccccc2)CCN1[N+](=O)[O-], O=C1CC(Cc2ccccc2)C[CH]N1[N+](=O)[O-] + [H], 95.5

methoxycarbonyl: COC(=O)CNS(=O)(=O)c1cccc(S)c1, COC(=O)CNS(=O)(=O)c1c[c]cc(S)c1 + [H], 112.3
aminomethyl: NCCNS(=O)(=O)c1cccc(S)c1, NCCNS(=O)(=O)c1c[c]cc(S)c1 + [H], 113.0
phenyl: O=S(=O)(NCc1ccccc1)c1cccc(S)c1, O=S(=O)(NCc1ccccc1)c1c[c]cc(S)c1 + [H], 113.1
tert-butyl: CC(C)(C)CNS(=O)(=O)c1cccc(S)c1, CC(C)(C)CNS(=O)(=O)c1c[c]cc(S)c1 + [H], 113.1
ethyl: CCCNS(=O)(=O)c1cccc(S)c1, CCCNS(=O)(=O)c1c[c]cc(S)c1 + [H], 113.1
isopropyl: CC(C)CNS(=O)(=O)c1cccc(S)c1, CC(C)CNS(=O)(=O)c1c[c]cc(S)c1 + [H], 113.1
formyl: O=CCNS(=O)(=O)c1cccc(S)c1, O=CCNS(=O)(=O)c1c[c]cc(S)c1 + [H], 113.2
carboxy: O=C(O)CNS(=O)(=O)c1cccc(S)c1, O=C(O)CNS(=O)(=O)c1c[c]cc(S)c1 + [H], 113.2
cyclopropyl: O=S(=O)(NCC1CC1)c1cccc(S)c1, O=S(=O)(NCC1CC1)c1c[c]cc(S)c1 + [H], 113.2
dimethylamino: CN(C)CNS(=O)(=O)c1cccc(S)c1, CN(C)CNS(=O)(=O)c1c[c]cc(S)c1 + [H], 113.2
methyl: CCNS(=O)(=O)c1cccc(S)c1, CCNS(=O)(=O)c1c[c]cc(S)c1 + [H], 113.2
H: CNS(=O)(=O)c1cccc(S)c1, CNS(=O)(=O)c1c[c]cc(S)c1 + [H], 113.2
ethynyl: C#CCNS(=O)(=O)c1cccc(S)c1, C#CCNS(=O)(=O)c1c[c]cc(S)c1 + [H], 113.2
amino: NCNS(=O)(=O)c1cccc(S)c1, NCNS(=O)(=O)c1c[c]cc(S)c1 + [H], 113.2
methoxy: COCNS(=O)(=O)c1cccc(S)c1, COCNS(=O)(=O)c1c[c]cc(S)c1 + [H], 113.2
vinyl: C=CCNS(=O)(=O)c1cccc(S)c1, C=CCNS(=O)(=O)c1c[c]cc(S)c1 + [H], 113.2
methylthio: CSCNS(=O)(=O)c1cccc(S)c1, CSCNS(=O)(=O)c1c[c]cc(S)c1 + [H], 113.2
acetyl: CC(=O)CNS(=O)(=O)c1cccc(S)c1, CC(=O)CNS(=O)(=O)c1c[c]cc(S)c1 + [H], 113.2
hydroxymethyl: O=S(=O)(NCCO)c1cccc(S)c1, O=S(=O)(NCCO)c1c[c]cc(S)c1 + [H], 113.2
fluoro: O=S(=O)(NCF)c1cccc(S)c1, O=S(=O)(NCF)c1c[c]cc(S)c1 + [H], 113.3
cyano: N#CCNS(=O)(=O)c1cccc(S)c1, N#CCNS(=O)(=O)c1c[c]cc(S)c1 + [H], 113.3
carbamoyl: NC(=O)CNS(=O)(=O)c1cccc(S)c1, NC(=O)CNS(=O)(=O)c1c[c]cc(S)c1 + [H], 113.3
mercapto: O=S(=O)(NCS)c1cccc(S)c1, O=S(=O)(NCS)c1c[c]cc(S)c1 + [H], 113.3
trifluoromethyl: O=S(=O)(NCC(F)(F)F)c1cccc(S)c1, O=S(=O)(NCC(F)(F)F)c1c[c]cc(S)c1 + [H], 113.3
chloro: O=S(=O)(NCCl)c1cccc(S)c1, O=S(=O)(NCCl)c1c[c]cc(S)c1 + [H], 113.3
hydroxy: O=S(=O)(NCO)c1cccc(S)c1, O=S(=O)(NCO)c1c[c]cc(S)c1 + [H], 113.3
bromo: O=S(=O)(NCBr)c1cccc(S)c1, O=S(=O)(NCBr)c1c[c]cc(S)c1 + [H], 113.3
acetoxy: CC(=O)OCNS(=O)(=O)c1cccc(S)c1, CC(=O)OCNS(=O)(=O)c1c[c]cc(S)c1 + [H], 113.3
acetamido: CC(=O)NCNS(=O)(=O)c1cccc(S)c1, CC(=O)NCNS(=O)(=O)c1c[c]cc(S)c1 + [H], 113.4
methylsulfonyl: CS(=O)(=O)CNS(=O)(=O)c1cccc(S)c1, CS(=O)(=O)CNS(=O)(=O)c1c[c]cc(S)c1 + [H], 113.4
nitro: O=[N+]([O-])CNS(=O)(=O)c1cccc(S)c1, O=[N+]([O-])CNS(=O)(=O)c1c[c]cc(S)c1 + [H], 113.5